# Conformers, calculated (gas phase, atoms numbered as in the SMILES, hydrogens last, machine-learned potential, ±0.4 kJ/mol)

## CN(C)[C@@H]1CCC[C@H](C=O)O1

conformer: shape | relative energy (kJ/mol)
1: C1-N2-C4-C5 61°; C7-C8-C9-O10 39°; N2 on C4 equatorial; C9 on C8 equatorial | 0.00
2: C1-N2-C4-C5 64°; C7-C8-C9-O10 -121°; N2 on C4 equatorial; C9 on C8 equatorial | 8.59
3: C1-N2-C4-C5 -177°; C7-C8-C9-O10 48°; N2 on C4 equatorial; C9 on C8 equatorial | 10.11
4: C1-N2-C4-C5 -75°; C7-C8-C9-O10 49°; N2 on C4 equatorial; C9 on C8 equatorial | 12.84
5: C1-N2-C4-C5 -58°; C7-C8-C9-O10 -123°; N2 on C4 equatorial; C9 on C8 equatorial | 19.41

## COC(CCCO)(OC)N(C)C

1: C1-O2-C3-C4 -175°; O2-C3-C4-C5 170°; C3-C4-C5-C6 85°; C4-C5-C6-O7 -77°; C5-C6-O7-H22 44°; hydrogen bond O7-H···N10 1.84 Å | 0.00
2: C1-O2-C3-C4 178°; O2-C3-C4-C5 176°; C3-C4-C5-C6 -171°; C4-C5-C6-O7 -179°; C5-C6-O7-H22 177° | 8.58
3: C1-O2-C3-C4 -56°; O2-C3-C4-C5 -56°; C3-C4-C5-C6 168°; C4-C5-C6-O7 -179°; C5-C6-O7-H22 -62° | 8.77
4: C1-O2-C3-C4 -57°; O2-C3-C4-C5 -57°; C3-C4-C5-C6 171°; C4-C5-C6-O7 60°; C5-C6-O7-H22 65° | 8.95
5: C1-O2-C3-C4 -54°; O2-C3-C4-C5 -174°; C3-C4-C5-C6 -79°; C4-C5-C6-O7 75°; C5-C6-O7-H22 -56°; hydrogen bond O7-H···O8 1.84 Å | 9.94

## N#CCN(C(N)=O)C(=O)O

1: C2-C3-N4-C5 -99°; C3-N4-C5-N6 179°; N4-C5-N6-H13 -177°; C3-N4-C8-O9 -178°; N4-C8-O10-H15 -179°; hydrogen bond N6-H···O9 1.88 Å | 0.00
2: C2-C3-N4-C5 72°; C3-N4-C5-N6 -7°; N4-C5-N6-H13 -173°; C3-N4-C8-O9 4°; N4-C8-O10-H15 2°; hydrogen bond O10-H···O7 1.61 Å | 5.30
3: C2-C3-N4-C5 -90°; C3-N4-C5-N6 178°; N4-C5-N6-H13 -177°; C3-N4-C8-O9 2°; N4-C8-O10-H15 180° | 15.09

## CN(CP(C)C)[C@@H]1CC[C@H](NN)C1

1: C1-N2-C3-P4 -76°; N2-C3-P4-C5 -75°; C1-N2-C7-C8 174°; C9-C10-N11-N12 72°; C10-N11-N12-H32 -85° | 0.00
2: C1-N2-C3-P4 75°; N2-C3-P4-C5 176°; C1-N2-C7-C8 -59°; C9-C10-N11-N12 -50°; C10-N11-N12-H32 -87° | 4.49
3: C1-N2-C3-P4 -75°; N2-C3-P4-C5 -175°; C1-N2-C7-C8 173°; C9-C10-N11-N12 -52°; C10-N11-N12-H32 92° | 5.65
4: C1-N2-C3-P4 -75°; N2-C3-P4-C5 -178°; C1-N2-C7-C8 175°; C9-C10-N11-N12 -57°; C10-N11-N12-H32 -87° | 5.65
5: C1-N2-C3-P4 80°; N2-C3-P4-C5 179°; C1-N2-C7-C8 -170°; C9-C10-N11-N12 72°; C10-N11-N12-H32 87° | 6.15

## c1cc(NC[C@@H]2CC[C@@H]3CCC[C@@H]3C2)cnn1

1: C2-C3-N4-C5 15°; C3-N4-C5-C6 70°; N4-C5-C6-C7 -173°; C5 on C6 equatorial; C10 on C9 axial; C12 on C13 equatorial | 0.00
2: C2-C3-N4-C5 -13°; C3-N4-C5-C6 -177°; N4-C5-C6-C7 -172°; C5 on C6 equatorial; C10 on C9 axial; C12 on C13 equatorial | 2.15
3: C2-C3-N4-C5 165°; C3-N4-C5-C6 -68°; N4-C5-C6-C7 -62°; C5 on C6 equatorial; C10 on C9 axial; C12 on C13 equatorial | 2.18
4: C2-C3-N4-C5 14°; C3-N4-C5-C6 178°; N4-C5-C6-C7 -65°; C5 on C6 equatorial; C10 on C9 axial; C12 on C13 equatorial | 2.26
5: C2-C3-N4-C5 11°; C3-N4-C5-C6 92°; N4-C5-C6-C7 63°; C5 on C6 equatorial; C10 on C9 axial; C12 on C13 equatorial | 3.97

## c1cc(NC[C@@H]2CC[C@@H]3CCC[C@H]3C2)cnn1

1: C2-C3-N4-C5 16°; C3-N4-C5-C6 69°; N4-C5-C6-C7 -173°; C5 on C6 axial; C10 on C9 equatorial; C12 on C13 equatorial | 0.00
2: C2-C3-N4-C5 13°; C3-N4-C5-C6 -180°; N4-C5-C6-C7 -173°; C5 on C6 axial; C10 on C9 equatorial; C12 on C13 equatorial | 0.09
3: C2-C3-N4-C5 -15°; C3-N4-C5-C6 -178°; N4-C5-C6-C7 -67°; C5 on C6 axial; C10 on C9 equatorial; C12 on C13 equatorial | 0.21
4: C2-C3-N4-C5 6°; C3-N4-C5-C6 -82°; N4-C5-C6-C7 -67°; C5 on C6 axial; C10 on C9 equatorial; C12 on C13 equatorial | 0.59
5: C2-C3-N4-C5 -12°; C3-N4-C5-C6 -174°; N4-C5-C6-C7 -172°; C5 on C6 axial; C10 on C9 equatorial; C12 on C13 equatorial | 1.38